Bonds broken and formed, calculated (gas phase, 298.15 K, bond dissociation enthalpies in kJ/mol, machine-learned potential, ±2 kJ/mol)

O=CN(CCC(=O)O)CC(F)(F)F + Br → O=C(O)CCBr + O=CNCC(F)(F)F
Broken: C-N in O=CN(CCC(=O)O)CC(F)(F)F 394.6, Br-H in Br 364.7
Formed: C-Br in O=C(O)CCBr 293.9, N-H in O=CNCC(F)(F)F 461.8
ΔH = 759.3 - 755.7 = 3.6 kJ/mol

O=CN(CCCO)CC(F)(F)F + OO → OCCO + O=CN(CO)CC(F)(F)F
Broken: C-C in O=CN(CCCO)CC(F)(F)F 357.5, O-O in OO 209.5
Formed: C-O in OCCO 400.5, C-O in O=CN(CO)CC(F)(F)F 387.0
ΔH = 567.0 - 787.5 = -220.5 kJ/mol